Geometry, computed (isolated molecules, Å, at the energy minimum):

27
C10H11NO4Si
C 1.0568 -0.8438 0.0105
O 4.5081 -0.7453 3.1809
C -1.3338 -0.5474 0.6925
H 0.7380 -0.9485 -1.0154
H -3.2375 2.1249 -1.5623
C 2.3990 -0.9538 0.3348
H -1.8123 2.9804 -2.2009
C 0.1117 -0.5877 1.0041
O -2.0984 -1.3986 1.4257
H 2.2063 -0.4133 3.6839
H -3.0306 -0.2723 -3.3125
C -2.2334 2.0024 -1.9720
H -3.0265 0.0854 -0.3178
C 1.8642 -0.5366 2.6690
H -1.0237 0.7776 -4.1198
O -0.1506 1.6106 -0.9033
C 2.7764 -0.7951 1.6604
C -1.9607 0.2333 -0.2062
C -1.3275 1.3061 -0.9926
N 4.1992 -0.9107 2.0102
H -1.5220 -1.9830 1.9258
H -3.1731 1.7869 -4.5472
H -0.2106 -0.2292 3.0995
Si -2.3711 1.0221 -3.5746
H 3.1484 -1.1552 -0.4136
O 4.9833 -1.1670 1.1095
C 0.5205 -0.4422 2.3314

Structure: O=C(/C=C(/O)c1ccc([N+](=O)[O-])cc1)C[SiH3]

29
C13H14O2
C 0.0300 -1.0270 -0.2019
C 1.1542 3.0644 -0.3468
H 0.2912 -4.9404 1.2688
C 0.4800 1.9910 -0.9338
H -1.8958 -2.7883 0.8610
C -0.5868 -4.4070 1.6034
H 1.1020 -2.8357 0.1631
H -2.6513 3.2810 -0.9402
C -1.5857 3.2203 -0.7724
C -0.9125 4.2840 -0.1781
C -0.3779 -3.1504 2.4068
H 2.3037 2.0555 -2.3770
H 2.2189 2.9939 -0.1656
H -0.1532 -2.9642 -1.0431
C -0.8595 -3.0633 0.9909
O -0.7840 -0.3586 0.4084
H -1.4552 5.1706 0.1175
H 0.6394 -2.8442 2.6029
H -1.0782 -2.9285 3.1965
C 1.0363 -0.4820 -1.1255
C 0.4578 4.2046 0.0372
C 1.2571 0.8200 -1.3885
H -1.4160 1.2439 -1.5937
C -0.8955 2.0762 -1.1452
H 1.7139 -1.1875 -1.5892
H -1.4287 -5.0335 1.8540
C 0.0723 -2.5392 -0.0590
O 2.3397 1.1205 -2.1566
H 0.9840 5.0236 0.5060

Structure: O=C(/C=C(/O)c1ccccc1)CC1CC1

25
C11H11ClO2
H -3.4849 -0.7061 -1.3035
C -2.0849 2.3399 -1.7946
C -1.8417 0.0813 -0.1828
H -1.7356 -0.7949 0.4393
C -1.1138 2.2967 -0.8006
H -0.4372 3.1313 -0.6675
C -2.9401 1.2596 -1.9751
C 0.0182 1.1651 1.0910
Cl 4.0515 -3.9272 0.7955
H 3.0702 -2.5649 -0.8479
H 1.5691 0.4007 2.2348
C -0.9825 1.1633 0.0047
H 1.8797 -3.5744 -0.0293
H 3.2972 -1.1603 1.2151
H -3.6984 1.2932 -2.7442
C 2.4150 -1.7836 1.0551
O 0.7445 -1.1996 -0.5371
C 0.9600 0.2380 1.3551
H -2.1696 3.2128 -2.4260
H -0.8205 2.7529 1.7010
O -0.0288 2.2483 1.9090
C -2.8190 0.1334 -1.1656
H 2.1272 -2.1621 2.0385
C 2.7347 -2.9243 0.1186
C 1.2898 -0.9190 0.5164

Structure: O=C(/C=C(/O)c1ccccc1)CCCl